## Conformers (computed, isolated molecules, atoms numbered as in the SMILES, hydrogens last, from a machine-learned potential, ±0.004 eV)

### C=C[C@@H](S/C=C\C#N)c1ccco1

conformer  shape                                                                     relative energy (eV)
1          C1-C2-C3-S4 -128°; C2-C3-S4-C5 56°; C3-S4-C5-C6 177°; C2-C3-C9-C10 116°   0.000
2          C1-C2-C3-S4 -1°; C2-C3-S4-C5 72°; C3-S4-C5-C6 -171°; C2-C3-C9-C10 -21°    0.008
3          C1-C2-C3-S4 115°; C2-C3-S4-C5 -61°; C3-S4-C5-C6 -173°; C2-C3-C9-C10 127°  0.017
4          C1-C2-C3-S4 115°; C2-C3-S4-C5 74°; C3-S4-C5-C6 -169°; C2-C3-C9-C10 -6°    0.028

### CC(=O)O[C@@H](CCN)c1ccccc1

conformer  shape                                                                                       relative energy (eV)
1          C1-C2-O4-C5 178°; C2-O4-C5-C6 160°; O4-C5-C6-C7 -65°; C5-C6-C7-N8 -63°; C6-C7-N8-H23 171°   0.000
2          C1-C2-O4-C5 177°; C2-O4-C5-C6 158°; O4-C5-C6-C7 -64°; C5-C6-C7-N8 -179°; C6-C7-N8-H23 57°   0.026
3          C1-C2-O4-C5 176°; C2-O4-C5-C6 158°; O4-C5-C6-C7 -177°; C5-C6-C7-N8 177°; C6-C7-N8-H23 64°   0.029
4          C1-C2-O4-C5 176°; C2-O4-C5-C6 158°; O4-C5-C6-C7 -176°; C5-C6-C7-N8 178°; C6-C7-N8-H23 -57°  0.031
5          C1-C2-O4-C5 180°; C2-O4-C5-C6 83°; O4-C5-C6-C7 62°; C5-C6-C7-N8 -180°; C6-C7-N8-H23 66°     0.055

### COc1ccc(C(=O)O[C@@H]2CC[C@@H]3C[C@H](C)CC[C@@H]32)cc1

conformer  shape                                                                                                                                  relative energy (eV)
1          C1-O2-C3-C4 0°; C5-C6-C7-O8 0°; C6-C7-O9-C10 179°; C7-O9-C10-C11 -83°                                                                  0.000
2          C1-O2-C3-C4 -179°; C5-C6-C7-O8 3°; C6-C7-O9-C10 179°; C7-O9-C10-C11 -82°                                                               0.002
3          C1-O2-C3-C4 0°; C5-C6-C7-O8 2°; C6-C7-O9-C10 -178°; C7-O9-C10-C11 -167°; C12 on C13 axial; C16 on C15 axial; C10 on C19 equatorial     0.032
4          C1-O2-C3-C4 -180°; C5-C6-C7-O8 2°; C6-C7-O9-C10 -178°; C7-O9-C10-C11 -167°; C12 on C13 axial; C16 on C15 axial; C10 on C19 equatorial  0.033
5          C1-O2-C3-C4 -178°; C5-C6-C7-O8 5°; C6-C7-O9-C10 -178°; C7-O9-C10-C11 -151°                                                             0.042

### COc1ccc(C(=O)O[C@@H]2CC[C@H]3C[C@@H](C)CC[C@@H]32)cc1

conformer  shape                                                                                                                                              relative energy (eV)
1          C1-O2-C3-C4 -179°; C5-C6-C7-O8 -180°; C6-C7-O9-C10 -180°; C7-O9-C10-C11 -78°; C12 on C13 equatorial; C16 on C15 equatorial; C10 on C19 equatorial  0.000
2          C1-O2-C3-C4 0°; C5-C6-C7-O8 -1°; C6-C7-O9-C10 180°; C7-O9-C10-C11 -79°; C12 on C13 equatorial; C16 on C15 equatorial; C10 on C19 equatorial        0.000
3          C1-O2-C3-C4 -178°; C5-C6-C7-O8 0°; C6-C7-O9-C10 -180°; C7-O9-C10-C11 -79°; C12 on C13 equatorial; C16 on C15 equatorial; C10 on C19 equatorial     0.002
4          C1-O2-C3-C4 0°; C5-C6-C7-O8 -177°; C6-C7-O9-C10 -176°; C7-O9-C10-C11 -154°; C12 on C13 equatorial; C16 on C15 equatorial; C10 on C19 equatorial    0.002

### CC(=O)C[P@@](C)c1cc(O)nc(NC(=O)NC2CCCCCC2)n1

conformer  shape                                                                                                                               relative energy (eV)
1          C1-C2-C4-P5 88°; C2-C4-P5-C6 72°; C4-P5-C7-C8 128°; C8-C9-O10-H34 180°; N11-C12-N13-C14 -179°; hydrogen bond N16-H···N24 1.98 Å     0.000
2          C1-C2-C4-P5 83°; C2-C4-P5-C6 69°; C4-P5-C7-C8 130°; C8-C9-O10-H34 -180°; N11-C12-N13-C14 -178°; hydrogen bond N16-H···N24 1.90 Å    0.062
3          C1-C2-C4-P5 -105°; C2-C4-P5-C6 -57°; C4-P5-C7-C8 -113°; C8-C9-O10-H34 0°; N11-C12-N13-C14 178°; hydrogen bond N16-H···N24 1.92 Å    0.140
4          C1-C2-C4-P5 167°; C2-C4-P5-C6 77°; C4-P5-C7-C8 68°; C8-C9-O10-H34 178°; N11-C12-N13-C14 -4°; hydrogen bond N16-H···N11 1.98 Å       0.185
5          C1-C2-C4-P5 87°; C2-C4-P5-C6 -178°; C4-P5-C7-C8 136°; C8-C9-O10-H34 -180°; N11-C12-N13-C14 -178°; hydrogen bond N16-H···N24 1.92 Å  0.205

### C=C/C=C(/C(=O)CC=C)N(C)C

conformer  shape                                                                                         relative energy (eV)
1          C1-C2-C3-C4 174°; C3-C4-C5-O6 157°; C4-C5-C7-C8 96°; C5-C7-C8-C9 -127°; C3-C4-N10-C11 140°    0.000
2          C1-C2-C3-C4 175°; C3-C4-C5-O6 163°; C4-C5-C7-C8 -168°; C5-C7-C8-C9 128°; C3-C4-N10-C11 135°   0.011
3          C1-C2-C3-C4 178°; C3-C4-C5-O6 172°; C4-C5-C7-C8 -179°; C5-C7-C8-C9 -131°; C3-C4-N10-C11 124°  0.018
4          C1-C2-C3-C4 175°; C3-C4-C5-O6 155°; C4-C5-C7-C8 -85°; C5-C7-C8-C9 116°; C3-C4-N10-C11 140°    0.022
5          C1-C2-C3-C4 -179°; C3-C4-C5-O6 31°; C4-C5-C7-C8 -134°; C5-C7-C8-C9 130°; C3-C4-N10-C11 14°    0.044